## Vibrations of FC(F)(F)O/C=C/C=C/C=C/Cl, C7H6ClF3O (computed, gas phase, harmonic)

Harmonic vibrations (cm^-1): 15, 40, 46, 78, 131, 158, 188, 197, 266, 299, 375, 385, 428, 452, 511, 549, 625, 647, 705, 784, 816, 859, 878, 909, 922, 951, 1008, 1135, 1172, 1178, 1211, 1223, 1247, 1285, 1314, 1324, 1330, 1346, 1376, 1624, 1675, 1714, 3149, 3155, 3176, 3184, 3211, 3214
Zero-point energy: 3.252 eV
Entropy at 298.15 K (vibrations below 60 cm^-1 counted as 60): 468.8 J/(mol K)
Rotational constants (GHz): 4.288, 0.160, 0.158